**Enthalpies of homolysis (computed, isolated molecules, 298.15 K, some bonds left out, from a machine-learned potential, ±1.8 kJ/mol)**

**OC1CCN(Br)C1**

bond: radicals formed, enthalpy of homolysis (kJ/mol)
Br-N: OC1CC[N]C1 + [Br], 191.0
C-O: [OH] + BrN1C[CH]CC1, 394.7
C-H: O[C]1CCN(Br)C1 + [H], 399.5
C-H: OC1[CH]CN(Br)C1 + [H], 412.6
O-H: [O]C1CCN(Br)C1 + [H], 443.3

**OC1CCN(O)C1**

N-O: OC1CC[N]C1 + [OH], 255.2
O-H: [O]N1CCC(O)C1 + [H], 312.4
C-H: OC1[CH]N(O)CC1 + [H], 391.9
C-H: OC1C[CH]N(O)C1 + [H], 394.1
C-O: [OH] + ON1C[CH]CC1, 398.3
C-H: O[C]1CCN(O)C1 + [H], 403.0
C-H: OC1[CH]CN(O)C1 + [H], 412.0
O-H: [O]C1CCN(O)C1 + [H], 435.6

**OC1CCN(S)C1**

N-S: OC1CC[N]C1 + [SH], 252.8
S-H: OC1CCN([S])C1 + [H], 290.4
C-H: OC1C[CH]N(S)C1 + [H], 385.8
C-H: OC1[CH]N(S)CC1 + [H], 391.6
C-O: [OH] + SN1C[CH]CC1, 394.9
C-H: O[C]1CCN(S)C1 + [H], 401.6
C-H: OC1[CH]CN(S)C1 + [H], 412.1
O-H: [O]C1CCN(S)C1 + [H], 445.3

**OC1CCNC1**

C-H: OC1[CH]NCC1 + [H], 376.6
C-H: OC1C[CH]NC1 + [H], 380.8
N-H: OC1CC[N]C1 + [H], 389.3
C-O: [OH] + [CH]1CCNC1, 397.1
C-H: O[C]1CCNC1 + [H], 403.3
C-H: OC1[CH]CNC1 + [H], 411.7
O-H: [O]C1CCNC1 + [H], 435.8

**OCC1CCN(Br)C1**

Br-N: OCC1CC[N]C1 + [Br], 196.9
C-C: [CH2]O + BrN1C[CH]CC1, 360.8
C-H: O[CH]C1CCN(Br)C1 + [H], 392.5
C-O: [OH] + [CH2]C1CCN(Br)C1, 401.9
C-H: OC[C]1CCN(Br)C1 + [H], 412.4
C-H: OCC1[CH]CN(Br)C1 + [H], 412.9
O-H: [O]CC1CCN(Br)C1 + [H], 443.9

**OCC1CCNC1**

C-C: [CH2]O + [CH]1CCNC1, 362.4
C-H: OCC1C[CH]NC1 + [H], 385.3
C-H: OCC1[CH]NCC1 + [H], 386.6
C-H: O[CH]C1CCNC1 + [H], 390.6
N-H: OCC1CC[N]C1 + [H], 394.4
C-O: [OH] + [CH2]C1CCNC1, 405.8
C-H: OCC1[CH]CNC1 + [H], 410.7
C-H: OC[C]1CCNC1 + [H], 414.9
O-H: [O]CC1CCNC1 + [H], 444.8

**OCN1CCC(O)C1**

C-N: [CH2]O + OC1CC[N]C1, 336.9
C-H: OCN1[CH]C(O)CC1 + [H], 381.8
C-O: [OH] + [CH2]N1CCC(O)C1, 383.6
C-H: OCN1[CH]CC(O)C1 + [H], 386.7
C-H: O[CH]N1CCC(O)C1 + [H], 394.1
C-O: OCN1C[CH]CC1 + [OH], 398.1
C-H: OCN1CC[C](O)C1 + [H], 403.3
C-H: OCN1C[CH]C(O)C1 + [H], 413.5
O-H: [O]C1CCN(CO)C1 + [H], 427.5
O-H: [O]CN1CCC(O)C1 + [H], 440.6

**OCN1CCCC1**

C-N: [CH2]O + C1CC[N]C1, 330.0
C-O: [OH] + [CH2]N1CCCC1, 378.2
C-H: OCN1[CH]CCC1 + [H], 380.2
C-H: O[CH]N1CCCC1 + [H], 398.6
C-H: OCN1C[CH]CC1 + [H], 408.1
O-H: [O]CN1CCCC1 + [H], 439.4